## Geometry, computed (isolated molecules, Å, at the energy minimum)

### CC[C@@](C)(CSC)[C@@]1(O)CCC[C@@](Br)(C(C)C)OC1, C15H29BrO2S

Rotational constants (GHz): 0.527, 0.138, 0.127

48
CC[C@@](C)(CSC)[C@@]1(O)CCC[C@@](Br)(C(C)C)OC1 C15H29BrO2S
C 2.3658 0.5318 -3.3163
C 1.5930 1.5488 -2.4840
C 0.3270 1.0531 -1.7586
C -0.2805 2.2730 -1.0563
C -0.6685 0.4900 -2.7928
S -1.2206 1.6446 -4.0781
C -2.7830 2.2171 -3.3858
C 0.6358 -0.0672 -0.7086
O 0.8346 -1.2872 -1.4155
C 1.8926 0.2442 0.1115
C 2.2105 -0.7448 1.2319
C 1.2160 -0.7438 2.3900
C -0.0153 -1.6145 2.1618
Br 0.5607 -3.5009 2.3361
C -1.1517 -1.3280 3.1488
C -2.3734 -2.2067 2.9170
C -0.7143 -1.3808 4.6078
O -0.4912 -1.5600 0.8375
C -0.5665 -0.2686 0.2301
H 1.7640 0.1539 -4.1423
H 3.2466 1.0066 -3.7482
H 2.6863 -0.3263 -2.7306
H 2.2573 2.0061 -1.7485
H 1.2720 2.3614 -3.1390
H -0.4161 3.0716 -1.7849
H -1.2533 2.0597 -0.6121
H 0.3783 2.6503 -0.2740
H -0.2134 -0.3465 -3.3132
H -1.5686 0.1048 -2.3143
H -2.6388 2.8294 -2.4990
H -3.2631 2.8173 -4.1555
H -3.4258 1.3706 -3.1519
H 0.6245 -1.9948 -0.7943
H 1.8099 1.2469 0.5409
H 2.7383 0.2566 -0.5736
H 2.3086 -1.7552 0.8311
H 3.1915 -0.4815 1.6290
H 0.8775 0.2792 2.5879
H 1.6986 -1.0884 3.3018
H -1.4326 -0.2922 2.9172
H -3.2062 -1.8387 3.5152
H -2.6701 -2.2091 1.8706
H -2.1688 -3.2338 3.2161
H -0.3643 -2.3804 4.8645
H 0.0782 -0.6695 4.8324
H -1.5630 -1.1464 5.2491
H -1.4986 -0.2712 -0.3307
H -0.6202 0.5197 0.9800

### CC[C@@](C)(CSC)[C@]1(O)CCC[C@@](Br)(C(C)C)OC1, C15H29BrO2S

Rotational constants (GHz): 0.457, 0.153, 0.132

48
CC[C@@](C)(CSC)[C@]1(O)CCC[C@@](Br)(C(C)C)OC1 C15H29BrO2S
C -3.3958 0.7219 -1.8477
C -2.3932 -0.3571 -2.2412
C -1.5617 -0.9944 -1.1110
C -2.5089 -1.6647 -0.1128
C -0.6483 -2.0606 -1.7571
S -1.4733 -3.4213 -2.6322
C -1.4829 -4.6888 -1.3511
C -0.6562 0.0557 -0.3765
O -1.5074 0.8394 0.4590
C 0.0576 0.9939 -1.3578
C 1.0509 1.9730 -0.7320
C 2.2859 1.2922 -0.1360
C 2.0737 0.8549 1.3099
Br 3.4978 -0.5288 1.6778
C 2.1962 1.9776 2.3464
C 3.5096 2.7472 2.2835
C 1.9403 1.4865 3.7676
O 0.8359 0.2705 1.5233
C 0.3572 -0.6496 0.5405
H -4.1223 0.3465 -1.1293
H -2.9169 1.5884 -1.3993
H -3.9442 1.0474 -2.7315
H -1.7162 0.0346 -3.0042
H -2.9348 -1.1756 -2.7193
H -3.1772 -2.3352 -0.6533
H -3.1028 -0.9262 0.4153
H -1.9726 -2.2555 0.6300
H -0.0024 -1.5939 -2.5012
H -0.0033 -2.5373 -1.0191
H -0.4736 -4.8702 -0.9868
H -2.1356 -4.4230 -0.5241
H -1.8544 -5.5976 -1.8190
H -0.9589 1.1492 1.1874
H -0.7077 1.5683 -1.8767
H 0.5882 0.4056 -2.1117
H 0.5484 2.5935 0.0128
H 1.3823 2.6537 -1.5173
H 3.1528 1.9475 -0.1630
H 2.5475 0.4282 -0.7462
H 1.3849 2.6636 2.0762
H 4.3564 2.0813 2.4437
H 3.6509 3.2662 1.3377
H 3.5181 3.4981 3.0726
H 1.0250 0.9049 3.8356
H 1.8587 2.3423 4.4363
H 2.7682 0.8664 4.1088
H -0.1291 -1.4430 1.1028
H 1.1934 -1.0756 -0.0102

### CC[C@@](C)(CSC)c1sc([P@@](C)CNN)nc1SCF, C12H23FN3PS3

Rotational constants (GHz): 0.337, 0.161, 0.148

43
CC[C@@](C)(CSC)c1sc([P@@](C)CNN)nc1SCF C12H23FN3PS3
C -2.4880 1.6922 2.0151
C -2.3737 0.1802 2.1472
C -0.9318 -0.3535 2.2879
C -0.3046 0.1862 3.5750
C -1.0216 -1.8858 2.3829
S 0.6021 -2.6829 2.3774
C 0.0290 -4.3863 2.4733
C -0.1129 0.0481 1.0783
S 1.2489 1.0907 1.1932
C 1.5128 0.9994 -0.4976
P 2.8603 1.9601 -1.2796
C 3.7152 0.5997 -2.1655
C 1.8964 2.7430 -2.6467
N 1.3214 1.8144 -3.6028
N 0.5317 2.5489 -4.5495
N 0.6437 0.2348 -1.1190
C -0.2648 -0.2907 -0.2480
S -1.5406 -1.3284 -0.8933
C -1.1398 -1.2784 -2.6305
F -1.5102 -0.0873 -3.2273
H -1.9230 2.0542 1.1559
H -2.1239 2.2082 2.9022
H -3.5289 1.9778 1.8724
H -2.9347 -0.1601 3.0219
H -2.8375 -0.2884 1.2772
H -0.9394 -0.0770 4.4218
H -0.2077 1.2707 3.5506
H 0.6813 -0.2440 3.7456
H -1.5974 -2.2861 1.5474
H -1.5434 -2.1459 3.3071
H -0.5884 -4.6300 1.6109
H -0.5309 -4.5577 3.3906
H 0.9098 -5.0232 2.4711
H 4.4459 1.0417 -2.8423
H 3.0244 -0.0111 -2.7398
H 4.2441 -0.0130 -1.4375
H 2.5817 3.4059 -3.1779
H 1.1490 3.3861 -2.1592
H 0.7412 1.1506 -3.1011
H 0.5141 2.0069 -5.4022
H -0.4269 2.6206 -4.2217
H -0.0721 -1.4082 -2.7731
H -1.7107 -2.0823 -3.0903

### CC[C@@](C)(Cc1ccc2nocc2c1)c1conc1NN, C15H18N4O2

Rotational constants (GHz): 0.555, 0.195, 0.172

39
CC[C@@](C)(Cc1ccc2nocc2c1)c1conc1NN C15H18N4O2
C 2.9170 2.1780 1.0074
C 2.5195 0.7208 0.8191
C 1.2234 0.4879 0.0161
C 1.4538 0.8912 -1.4393
C 0.9101 -1.0306 0.0892
C -0.3254 -1.4638 -0.6500
C -1.6067 -1.3474 0.0077
C -2.7818 -1.6861 -0.5885
C -2.7191 -2.1804 -1.9243
N -3.7275 -2.5648 -2.6873
O -3.1324 -2.9661 -3.8773
C -1.8057 -2.8194 -3.8067
C -1.4589 -2.3182 -2.5830
C -0.2512 -1.9527 -1.9223
C 0.0791 1.2830 0.5842
C -0.7297 2.1691 -0.0445
O -1.6775 2.6502 0.7705
N -1.5098 2.0689 2.0293
C -0.4790 1.2675 1.9080
N -0.0873 0.4687 2.9695
N -0.6437 0.7674 4.2400
H 3.0957 2.6718 0.0535
H 3.8334 2.2490 1.5911
H 2.1411 2.7367 1.5303
H 3.3209 0.1824 0.3064
H 2.4296 0.2402 1.7972
H 1.6947 1.9500 -1.5237
H 2.2858 0.3198 -1.8534
H 0.5725 0.6916 -2.0477
H 1.7777 -1.5603 -0.3113
H 0.8151 -1.3134 1.1399
H -1.6170 -0.9835 1.0268
H -3.7298 -1.5961 -0.0799
H -1.2536 -3.1053 -4.6841
H 0.7043 -2.0611 -2.4185
H -0.7556 2.5374 -1.0550
H 0.9109 0.3679 3.0454
H -0.8588 1.7602 4.2749
H -1.5341 0.2897 4.2901